Enthalpies of isomers, computed (isolated molecules, 298.15 K)

**C7H11F3N2OSi (±3 kJ/mol)**

isomer                            ΔH relative to the lowest isomer listed (kJ/mol)
C[Si](C)(C)n1cnc(OC(F)(F)F)c1     0
C[Si](C)(C)c1cc(OC(F)(F)F)n[nH]1  103
C[Si](C)(C)c1cc(OC(F)(F)F)[nH]n1  122

**C9H15O2P (±0.9 kJ/mol)**

isomer                    ΔH relative to the lowest isomer listed (kJ/mol)
CP(C)/C=C(\CC(=O)O)C1CC1  0
CP(C)/C=C(/CC(=O)O)C1CC1  6

**C9H16O3S (±1 kJ/mol)**

isomer                                ΔH relative to the lowest isomer listed (kJ/mol)
CC(=O)[C@@H]1CCC[C@@H](S(C)(=O)=O)C1  0
CC(=O)[C@@H]1CCC[C@H](S(C)(=O)=O)C1   4

**C10H14OS (±0.9 kJ/mol)**

isomer                             ΔH relative to the lowest isomer listed (kJ/mol)
C#CC[C@@H]1C=CCC[C@H]1[S@@](C)=O   0
C#CC[C@@H]1C=CCC[C@H]1[S@](C)=O    3
C#CC[C@@H]1C=CCC[C@@H]1[S@](C)=O   8
C#CC[C@@H]1C=CCC[C@@H]1[S@@](C)=O  8

**C10H9ClS (±0.9 kJ/mol)**

isomer                          ΔH relative to the lowest isomer listed (kJ/mol)
Cl[C@H]1C=C[C@H](c2cccs2)C=C1   0
Cl[C@H]1C=C[C@@H](c2cccs2)C=C1  1

**C12H22N4O5 (±1.3 kJ/mol)**

isomer                                                   ΔH relative to the lowest isomer listed (kJ/mol)
O=C(O[C@@H]1N[C@@H](NCO)C[C@@H](/C=N\O)O1)[C@@H]1CCCCN1  0
O=C(O[C@@H]1N[C@@H](NCO)C[C@H](/C=N/O)O1)[C@@H]1CCCCN1   18
O=C(O[C@@H]1N[C@H](NCO)C[C@@H](/C=N\O)O1)[C@@H]1CCCCN1   21

**C6H10OS (±0.8 kJ/mol)**

isomer                        ΔH relative to the lowest isomer listed (kJ/mol)
C=C[C@@H]1C[C@H]1[S@](C)=O    0
C=C[C@@H]1C[C@H]1[S@@](C)=O   0
C=C[C@@H]1C[C@@H]1[S@@](C)=O  2
C=C[C@@H]1C[C@@H]1[S@](C)=O   5

**C10H8FNO (±1 kJ/mol)**

isomer                        ΔH relative to the lowest isomer listed (kJ/mol)
N#Cc1ccc([C@@H](O)/C=C\F)cc1  0
N#Cc1ccc([C@@H](O)/C=C/F)cc1  3